# Computed enthalpies of isomers (gas phase, 298.15 K)

## C4H11NO2 (±0.007 eV)

| isomer | relative enthalpy (eV) |
| --- | --- |
| C[C@H](O)[C@@H](O)CN | 0.000 |
| C[C@H](O)[C@H](O)CN | 0.028 |

## C5H9NO2 (±0.016 eV)

| isomer | relative enthalpy (eV) |
| --- | --- |
| CC(=N)COC(C)=O | 0.000 |
| C/C=N/CC(=O)OC | 0.495 |
| O/N=C/[C@H]1CCOC1 | 2.159 |